Calculated bonds broken and formed (isolated molecules, 298.15 K, bond dissociation enthalpies in kcal/mol, ±0.6 kcal/mol):

CC(=O)Nc1ccccc1F + ClCl → Cl + CC(=O)Nc1ccc(Cl)cc1F
Broken: H-C in CC(=O)Nc1ccccc1F 113.7, Cl-Cl in ClCl 57.8
Formed: H-Cl in Cl 103.0, C-Cl in CC(=O)Nc1ccc(Cl)cc1F 96.9
ΔH = 171.5 - 199.9 = -28.4 kcal/mol

CC(=O)Nc1ccccc1S(C)(=O)=O + Cl → CC(=O)Nc1ccccc1S(=O)(=O)CCl + [H][H]
Broken: C-H in CC(=O)Nc1ccccc1S(C)(=O)=O 104.5, Cl-H in Cl 103.0
Formed: C-Cl in CC(=O)Nc1ccccc1S(=O)(=O)CCl 82.2, H-H in [H][H] 104.1
ΔH = 207.5 - 186.3 = 21.2 kcal/mol

CC(=O)Oc1ccccc1Br + CCl → C + CC(=O)Oc1c(Cl)cccc1Br
Broken: H-C in CC(=O)Oc1ccccc1Br 114.6, C-Cl in CCl 83.6
Formed: H-C in C 104.7, C-Cl in CC(=O)Oc1c(Cl)cccc1Br 97.1
ΔH = 198.2 - 201.8 = -3.6 kcal/mol

CC(=O)Oc1ccccc1C#N + Br → CC(=O)Oc1ccccc1Br + C#N
Broken: C-C in CC(=O)Oc1ccccc1C#N 134.5, Br-H in Br 87.2
Formed: C-Br in CC(=O)Oc1ccccc1Br 82.6, C-H in C#N 126.3
ΔH = 221.7 - 208.9 = 12.8 kcal/mol

CC(=O)Oc1ccccc1C(=O)O + C → COc1ccccc1C(=O)O + CC=O
Broken: O-C in CC(=O)Oc1ccccc1C(=O)O 74.3, C-H in C 104.7
Formed: O-C in COc1ccccc1C(=O)O 62.2, C-H in CC=O 89.1
ΔH = 179.0 - 151.3 = 27.7 kcal/mol

CC(=O)Oc1ccccc1C(C)=O + OO → CC(=O)OO + CC(=O)c1ccccc1O
Broken: O-C in CC(=O)Oc1ccccc1C(C)=O 97.6, O-O in OO 50.1
Formed: O-O in CC(=O)OO 45.8, C-O in CC(=O)c1ccccc1O 117.4
ΔH = 147.7 - 163.2 = -15.5 kcal/mol